Bond lengths and angles, calculated (gas phase, atoms numbered as in the SMILES, hydrogens last)

**CO[C@@H]1CCC[C@H](Cc2ccccc2)C1**

{"bond": "C1-O2", "length_angstrom": 1.408}
{"bond": "O2-C3", "length_angstrom": 1.418}
{"bond": "C3-C4", "length_angstrom": 1.523}
{"bond": "C4-C5", "length_angstrom": 1.526}
{"bond": "C5-C6", "length_angstrom": 1.524}
{"bond": "C6-C7", "length_angstrom": 1.526}
{"bond": "C7-C8", "length_angstrom": 1.538}
{"bond": "C8-C9", "length_angstrom": 1.505}
{"bond": "C9:C10", "length_angstrom": 1.396}
{"bond": "C10:C11", "length_angstrom": 1.390}
{"bond": "C11:C12", "length_angstrom": 1.390}
{"bond": "C12:C13", "length_angstrom": 1.390}
{"bond": "C13:C14", "length_angstrom": 1.390}
{"bond": "C7-C15", "length_angstrom": 1.526}
{"bond": "C15-C3", "length_angstrom": 1.517}
{"bond": "C14:C9", "length_angstrom": 1.396}

{"angle": "C1-O2-C3", "value_degrees": 113.5}
{"angle": "O2-C3-C4", "value_degrees": 112.7}
{"angle": "O2-C3-C15", "value_degrees": 106.9}
{"angle": "C4-C3-C15", "value_degrees": 110.6}
{"angle": "C3-C4-C5", "value_degrees": 110.7}
{"angle": "C4-C5-C6", "value_degrees": 111.2}
{"angle": "C5-C6-C7", "value_degrees": 111.0}
{"angle": "C6-C7-C8", "value_degrees": 112.8}
{"angle": "C6-C7-C15", "value_degrees": 110.0}
{"angle": "C8-C7-C15", "value_degrees": 112.4}
{"angle": "C7-C8-C9", "value_degrees": 114.8}
{"angle": "C8-C9-C10", "value_degrees": 121.0}
{"angle": "C8-C9-C14", "value_degrees": 120.8}
{"angle": "C10-C9-C14", "value_degrees": 118.3}

**CO[C@@H]1CCC[C@@H](Cl)C1**

{"bond": "C1-O2", "length_angstrom": 1.409}
{"bond": "O2-C3", "length_angstrom": 1.421}
{"bond": "C3-C4", "length_angstrom": 1.526}
{"bond": "C4-C5", "length_angstrom": 1.524}
{"bond": "C5-C6", "length_angstrom": 1.528}
{"bond": "C6-C7", "length_angstrom": 1.517}
{"bond": "C7-Cl8", "length_angstrom": 1.797}
{"bond": "C7-C9", "length_angstrom": 1.518}
{"bond": "C9-C3", "length_angstrom": 1.522}

{"angle": "C1-O2-C3", "value_degrees": 113.7}
{"angle": "O2-C3-C4", "value_degrees": 112.3}
{"angle": "O2-C3-C9", "value_degrees": 106.1}
{"angle": "C4-C3-C9", "value_degrees": 110.7}
{"angle": "C3-C4-C5", "value_degrees": 111.1}
{"angle": "C4-C5-C6", "value_degrees": 110.9}
{"angle": "C5-C6-C7", "value_degrees": 110.1}
{"angle": "C6-C7-Cl8", "value_degrees": 109.8}
{"angle": "C6-C7-C9", "value_degrees": 111.8}
{"angle": "Cl8-C7-C9", "value_degrees": 109.3}
{"angle": "C7-C9-C3", "value_degrees": 110.4}

**CO[C@@H]1CCC[C@@H](OC)C1**

{"bond": "C1-O2", "length_angstrom": 1.408}
{"bond": "O2-C3", "length_angstrom": 1.423}
{"bond": "C3-C4", "length_angstrom": 1.519}
{"bond": "C4-C5", "length_angstrom": 1.525}
{"bond": "C5-C6", "length_angstrom": 1.527}
{"bond": "C6-C7", "length_angstrom": 1.523}
{"bond": "C7-O8", "length_angstrom": 1.419}
{"bond": "O8-C9", "length_angstrom": 1.409}
{"bond": "C7-C10", "length_angstrom": 1.517}
{"bond": "C10-C3", "length_angstrom": 1.526}

{"angle": "C1-O2-C3", "value_degrees": 113.5}
{"angle": "O2-C3-C4", "value_degrees": 106.5}
{"angle": "O2-C3-C10", "value_degrees": 112.2}
{"angle": "C4-C3-C10", "value_degrees": 110.7}
{"angle": "C3-C4-C5", "value_degrees": 111.3}
{"angle": "C4-C5-C6", "value_degrees": 111.1}
{"angle": "C5-C6-C7", "value_degrees": 110.7}
{"angle": "C6-C7-O8", "value_degrees": 112.7}
{"angle": "C6-C7-C10", "value_degrees": 110.4}
{"angle": "O8-C7-C10", "value_degrees": 106.6}
{"angle": "C7-O8-C9", "value_degrees": 113.3}
{"angle": "C7-C10-C3", "value_degrees": 111.5}

**CO[C@@H]1CCC[C@H](OC)C1**

{"bond": "C1-O2", "length_angstrom": 1.409}
{"bond": "O2-C3", "length_angstrom": 1.417}
{"bond": "C3-C4", "length_angstrom": 1.516}
{"bond": "C4-C5", "length_angstrom": 1.524}
{"bond": "C5-C6", "length_angstrom": 1.526}
{"bond": "C6-C7", "length_angstrom": 1.523}
{"bond": "C7-O8", "length_angstrom": 1.417}
{"bond": "O8-C9", "length_angstrom": 1.409}
{"bond": "C7-C10", "length_angstrom": 1.519}
{"bond": "C10-C3", "length_angstrom": 1.525}

{"angle": "C1-O2-C3", "value_degrees": 113.5}
{"angle": "O2-C3-C4", "value_degrees": 107.3}
{"angle": "O2-C3-C10", "value_degrees": 112.2}
{"angle": "C4-C3-C10", "value_degrees": 110.7}
{"angle": "C3-C4-C5", "value_degrees": 110.9}
{"angle": "C4-C5-C6", "value_degrees": 111.2}
{"angle": "C5-C6-C7", "value_degrees": 110.4}
{"angle": "C6-C7-O8", "value_degrees": 112.8}
{"angle": "C6-C7-C10", "value_degrees": 110.7}
{"angle": "O8-C7-C10", "value_degrees": 106.7}
{"angle": "C7-O8-C9", "value_degrees": 113.4}
{"angle": "C7-C10-C3", "value_degrees": 111.5}

**CO[C@@H]1CCC[C@@H](OP(=O)(OC)OC)C1**

{"bond": "C1-O2", "length_angstrom": 1.408}
{"bond": "O2-C3", "length_angstrom": 1.421}
{"bond": "C3-C4", "length_angstrom": 1.527}
{"bond": "C4-C5", "length_angstrom": 1.525}
{"bond": "C5-C6", "length_angstrom": 1.526}
{"bond": "C6-C7", "length_angstrom": 1.514}
{"bond": "C7-O8", "length_angstrom": 1.452}
{"bond": "O8-P9", "length_angstrom": 1.568}
{"bond": "P9=O10", "length_angstrom": 1.460}
{"bond": "P9-O11", "length_angstrom": 1.573}
{"bond": "O11-C12", "length_angstrom": 1.434}
{"bond": "P9-O13", "length_angstrom": 1.574}
{"bond": "O13-C14", "length_angstrom": 1.433}
{"bond": "C7-C15", "length_angstrom": 1.517}
{"bond": "C15-C3", "length_angstrom": 1.521}

{"angle": "C1-O2-C3", "value_degrees": 113.6}
{"angle": "O2-C3-C4", "value_degrees": 111.9}
{"angle": "O2-C3-C15", "value_degrees": 106.4}
{"angle": "C4-C3-C15", "value_degrees": 110.7}
{"angle": "C3-C4-C5", "value_degrees": 111.0}
{"angle": "C4-C5-C6", "value_degrees": 110.9}
{"angle": "C5-C6-C7", "value_degrees": 110.4}
{"angle": "C6-C7-O8", "value_degrees": 107.1}
{"angle": "C6-C7-C15", "value_degrees": 111.9}
{"angle": "O8-C7-C15", "value_degrees": 109.2}
{"angle": "C7-O8-P9", "value_degrees": 118.7}
{"angle": "O8-P9-O10", "value_degrees": 116.4}
{"angle": "O8-P9-O11", "value_degrees": 102.7}
{"angle": "O8-P9-O13", "value_degrees": 102.6}

**CO[C@@H]1CCC[C@@H](P(=O)(OC)OC)C1**

{"bond": "C1-O2", "length_angstrom": 1.409}
{"bond": "O2-C3", "length_angstrom": 1.421}
{"bond": "C3-C4", "length_angstrom": 1.519}
{"bond": "C4-C5", "length_angstrom": 1.525}
{"bond": "C5-C6", "length_angstrom": 1.526}
{"bond": "C6-C7", "length_angstrom": 1.534}
{"bond": "C7-P8", "length_angstrom": 1.789}
{"bond": "P8=O9", "length_angstrom": 1.465}
{"bond": "P8-O10", "length_angstrom": 1.582}
{"bond": "O10-C11", "length_angstrom": 1.433}
{"bond": "P8-O12", "length_angstrom": 1.591}
{"bond": "O12-C13", "length_angstrom": 1.432}
{"bond": "C7-C14", "length_angstrom": 1.531}
{"bond": "C14-C3", "length_angstrom": 1.527}

{"angle": "C1-O2-C3", "value_degrees": 113.7}
{"angle": "O2-C3-C4", "value_degrees": 106.5}
{"angle": "O2-C3-C14", "value_degrees": 112.2}
{"angle": "C4-C3-C14", "value_degrees": 110.6}
{"angle": "C3-C4-C5", "value_degrees": 111.3}
{"angle": "C4-C5-C6", "value_degrees": 111.3}
{"angle": "C5-C6-C7", "value_degrees": 110.8}
{"angle": "C6-C7-P8", "value_degrees": 110.4}
{"angle": "C6-C7-C14", "value_degrees": 110.5}
{"angle": "P8-C7-C14", "value_degrees": 110.3}
{"angle": "C7-P8-O9", "value_degrees": 115.9}
{"angle": "C7-P8-O10", "value_degrees": 101.3}
{"angle": "C7-P8-O12", "value_degrees": 106.5}
{"angle": "O9-P8-O10", "value_degrees": 116.0}